**Bond lengths and angles, computed (gas phase, atoms numbered as in the SMILES, hydrogens last)**

CSc1ccc(CCO)s1

bond: length (Å)
C1-S2: 1.809
S2-C3: 1.746
C3:C4: 1.369
C4:C5: 1.421
C5:C6: 1.371
C6-C7: 1.496
C7-C8: 1.527
C8-O9: 1.413
C6:S10: 1.720
S10:C3: 1.727

angle: value (degrees)
C1-S2-C3: 100.3
S2-C3-C4: 127.7
S2-C3-S10: 121.5
C4-C3-S10: 110.7
C3-C4-C5: 112.8
C4-C5-C6: 113.3
C5-C6-C7: 127.8
C5-C6-S10: 110.6
C7-C6-S10: 121.5
C6-C7-C8: 111.6
C7-C8-O9: 112.2
C6-S10-C3: 92.6

CC(C)(C)CNC(=O)OCN

bond: length (Å)
C1-C2: 1.526
C2-C3: 1.526
C2-C4: 1.525
C2-C5: 1.534
C5-N6: 1.446
N6-C7: 1.352
C7=O8: 1.214
C7-O9: 1.351
O9-C10: 1.455
C10-N11: 1.418

angle: value (degrees)
C1-C2-C3: 109.6
C1-C2-C4: 109.7
C1-C2-C5: 107.4
C3-C2-C4: 109.8
C3-C2-C5: 110.0
C4-C2-C5: 110.3
C2-C5-N6: 114.5
C5-N6-C7: 122.2
N6-C7-O8: 125.4
N6-C7-O9: 110.5
O8-C7-O9: 124.1
C7-O9-C10: 113.9
O9-C10-N11: 115.2

C=C[C@@]1(P(C)C)CCc2[nH]cnc2C[C@]1(CO)SC

bond: length (Å)
C1=C2: 1.337
C2-C3: 1.506
C3-P4: 1.925
P4-C5: 1.842
P4-C6: 1.843
C3-C7: 1.553
C7-C8: 1.536
C8-C9: 1.485
C9:N10: 1.376
N10:C11: 1.361
C11:N12: 1.314
N12:C13: 1.381
C13-C14: 1.487
C14-C15: 1.541
C15-C16: 1.544
C16-O17: 1.413
C15-S18: 1.845
S18-C19: 1.803
C15-C3: 1.589
C13:C9: 1.361

angle: value (degrees)
C1-C2-C3: 128.1
C2-C3-P4: 108.9
C2-C3-C7: 108.2
C2-C3-C15: 108.7
P4-C3-C7: 106.3
P4-C3-C15: 109.9
C7-C3-C15: 114.5
C3-P4-C5: 105.5
C3-P4-C6: 100.6
C5-P4-C6: 95.0
C3-C7-C8: 119.5
C7-C8-C9: 110.1
C8-C9-N10: 127.3
C8-C9-C13: 126.4

Cc1cc(/N=C/c2cccc(C(=O)O)c2)cc2ncncc12

bond: length (Å)
C1-C2: 1.501
C2:C3: 1.369
C3:C4: 1.420
C4-N5: 1.405
N5=C6: 1.276
C6-C7: 1.466
C7:C8: 1.400
C8:C9: 1.385
C9:C10: 1.393
C10:C11: 1.392
C11-C12: 1.483
C12=O13: 1.205
C12-O14: 1.348
C11:C15: 1.394
C4:C16: 1.374
C16:C17: 1.412
C17:N18: 1.362
N18:C19: 1.311
C19:N20: 1.357
N20:C21: 1.316
C21:C22: 1.411
C22:C2: 1.426
C15:C7: 1.390
C22:C17: 1.413

angle: value (degrees)
C1-C2-C3: 121.1
C1-C2-C22: 120.7
C3-C2-C22: 118.2
C2-C3-C4: 121.7
C3-C4-N5: 116.9
C3-C4-C16: 120.6
N5-C4-C16: 122.5
C4-N5-C6: 118.0
N5-C6-C7: 122.0
C6-C7-C8: 121.3
C6-C7-C15: 119.1
C8-C7-C15: 119.6
C7-C8-C9: 120.1
C8-C9-C10: 120.3

C=C(C)[C@@H]1CC[C@H](C=O)C1

bond: length (Å)
C1=C2: 1.336
C2-C3: 1.502
C2-C4: 1.504
C4-C5: 1.533
C5-C6: 1.525
C6-C7: 1.545
C7-C8: 1.508
C8=O9: 1.207
C7-C10: 1.536
C10-C4: 1.551

angle: value (degrees)
C1-C2-C3: 121.7
C1-C2-C4: 120.8
C3-C2-C4: 117.5
C2-C4-C5: 115.7
C2-C4-C10: 113.2
C5-C4-C10: 103.9
C4-C5-C6: 103.0
C5-C6-C7: 102.6
C6-C7-C8: 107.7
C6-C7-C10: 105.3
C8-C7-C10: 113.1
C7-C8-O9: 125.5
C7-C10-C4: 106.4